# Calculated tautomeric equilibria (isolated molecules, 298.15 K, ±2 kJ/mol)

| tautomer A | tautomer B | ΔH (A to B) (kJ/mol) | ΔG (A to B) (kJ/mol) |
| --- | --- | --- | --- |
| CC(C)COC(=O)C(O)C(C)(C)C | CC(C)COC(O)C(=O)C(C)(C)C | 60.9 | 60.5 |
| CC(C)COC(=O)C(O)C(C)(C)C | CC(C)COC(O)=C(O)C(C)(C)C | 121.0 | 120.8 |
| [N-]=[N+]=CC(=O)CB(O)O | [N-]=[N+]=CC(O)=CB(O)O | 31.4 | 32.3 |
| CC(C)(CN)CC(N)=O | CC(C)(C=C(N)O)CN | 116.7 | 114.3 |
| CC(C)(CN)CC(N)=O | CC(C)(CN)CC(=N)O | 48.6 | 50.4 |
| NC(=O)CC(=O)Nc1cccc(S)c1 | NC(O)=CC(O)=Nc1cccc(S)c1 | 85.3 | 88.8 |
| NC(=O)CC(=O)Nc1cccc(S)c1 | N=C(O)CC(=O)Nc1cccc(S)c1 | 57.8 | 60.8 |
| NC(=O)CC(=O)Nc1cccc(S)c1 | N=C(O)CC(O)=Nc1cccc(S)c1 | 108.8 | 109.2 |
| NC(=O)CC(=O)Nc1cccc(S)c1 | N=C(O)C=C(O)Nc1cccc(S)c1 | 101.9 | 105.1 |